**Conformers of CS[C@@]1(O)CC[C@@H](F)C[C@H]1C(F)F, calculated (gas phase, atoms numbered as in the SMILES, hydrogens last, ±0.1 kcal/mol)**

conformer: shape, relative energy (kcal/mol)
- 1: C1-S2-C3-O4 -58°; S2-C3-O4-H17 -65°; C9-C10-C11-F12 -62°; S2 on C3 axial; O4 on C3 equatorial; F8 on C7 equatorial; C11 on C10 equatorial, 0.00
- 2: C1-S2-C3-O4 44°; S2-C3-O4-H17 55°; C9-C10-C11-F12 41°; S2 on C3 axial; O4 on C3 equatorial; F8 on C7 equatorial; C11 on C10 equatorial, 2.57
- 3: C1-S2-C3-O4 -63°; S2-C3-O4-H17 -59°; C9-C10-C11-F12 174°; S2 on C3 axial; O4 on C3 equatorial; F8 on C7 equatorial; C11 on C10 equatorial, 2.59
- 4: C1-S2-C3-O4 -62°; S2-C3-O4-H17 159°; C9-C10-C11-F12 -76°; S2 on C3 axial; O4 on C3 equatorial; F8 on C7 equatorial; C11 on C10 equatorial, 4.35
- 5: C1-S2-C3-O4 -61°; S2-C3-O4-H17 -48°; C9-C10-C11-F12 69°; S2 on C3 equatorial; O4 on C3 axial; F8 on C7 axial; C11 on C10 axial, 4.91